Reaction energies (calculated, gas phase, 298.15 K, ±0.8 kcal/mol)

reaction: type | ΔH (kcal/mol)
Cc1ccc2nc(Cc3ccccc3)[nH]c2c1 + chlorine (ClCl) -> Cc1ccc2nc(Cc3cccc(Cl)c3)[nH]c2c1 + hydrogen chloride (Cl): chlorination of the aromatic ring | -29.2
Cc1ccc2nc(Cc3ccccc3)[nH]c2c1 + chlorine (ClCl) -> ClCc1ccc2nc(Cc3ccccc3)[nH]c2c1 + hydrogen chloride (Cl): chlorination of a saturated carbon | -27.8
Cc1ccc2nc(F)[nH]c2c1 + nitric acid (O[N+](=O)[O-]) -> Cc1cc2[nH]c(F)nc2cc1[N+](=O)[O-] + water (O): nitration of the aromatic ring with nitric acid | -28.3
Cc1ccc2nc(F)[nH]c2c1 + chlorine (ClCl) -> Cc1ccc2nc(F)[nH]c2c1Cl + hydrogen chloride (Cl): chlorination of the aromatic ring | -30.3
Cc1ccc2nc(N(C)C)[nH]c2c1 + chlorine (ClCl) -> Cc1ccc2nc(N(C)CCl)[nH]c2c1 + hydrogen chloride (Cl): chlorination of a saturated carbon | -32.6
Cc1ccc2nc(N(C)C)[nH]c2c1 + chlorine (ClCl) -> Cc1ccc2nc(N(C)C)[nH]c2c1Cl + hydrogen chloride (Cl): chlorination of the aromatic ring | -31.3